# Bonds broken and formed (computed, isolated molecules, 298.15 K, bond dissociation enthalpies in kJ/mol, machine-learned potential, ±1.9 kJ/mol)

OCC1CCN(S)C1 + [H][H] → CO + SN1CCCC1
Broken: C-C in OCC1CCN(S)C1 355.5, H-H in [H][H] 435.4
Formed: C-H in CO 401.6, C-H in SN1CCCC1 408.5
ΔH = 790.9 - 810.1 = -19.2 kJ/mol